Molecules relaxed and distorted: calculated positions (Å); atoms in the order of the SMILES, hydrogens last

C[Si](C)(C)[C@H]1CCCO1

0.149 eV higher:
{"atoms": ["C", "Si", "C", "C", "C", "C", "C", "C", "O", "H", "H", "H", "H", "H", "H", "H", "H", "H", "H", "H", "H", "H", "H", "H", "H"],
 "positions": [[-0.398, -0.874, -2.547], [-0.115, 0.382, -1.198], [1.226, 1.589, -1.688], [-1.701, 1.289, -0.815], [0.459, -0.519, 0.357], [0.716, 0.346, 1.603], [0.259, -0.557, 2.772], [-0.208, -1.835, 2.072], [-0.567, -1.435, 0.758], [0.518, -1.42, -2.773], [-1.091, -1.54, -2.259], [-0.742, -0.4, -3.467], [1.419, 2.308, -0.89], [0.939, 2.151, -2.577], [2.162, 1.074, -1.908], [-1.555, 2.062, -0.06], [-2.096, 1.771, -1.711], [-2.455, 0.593, -0.445], [1.372, -1.098, 0.144], [0.122, 1.26, 1.581], [1.763, 0.632, 1.678], [1.06, -0.758, 3.481], [-0.563, -0.096, 3.315], [-1.074, -2.304, 2.532], [0.609, -2.565, 2.019]]}

Relaxed:
{"atoms": ["C", "Si", "C", "C", "C", "C", "C", "C", "O", "H", "H", "H", "H", "H", "H", "H", "H", "H", "H", "H", "H", "H", "H", "H", "H"],
 "positions": [[-0.398, -0.874, -2.547], [-0.115, 0.382, -1.198], [1.226, 1.589, -1.688], [-1.701, 1.289, -0.815], [0.459, -0.519, 0.357], [0.716, 0.346, 1.603], [0.259, -0.557, 2.772], [-0.208, -1.835, 2.072], [-0.567, -1.435, 0.758], [0.518, -1.42, -2.773], [-1.151, -1.599, -2.235], [-0.742, -0.4, -3.467], [1.419, 2.308, -0.89], [0.939, 2.151, -2.577], [2.162, 1.074, -1.908], [-1.555, 2.062, -0.06], [-2.096, 1.771, -1.711], [-2.455, 0.593, -0.445], [1.372, -1.098, 0.144], [0.122, 1.26, 1.581], [1.763, 0.632, 1.678], [1.06, -0.758, 3.481], [-0.563, -0.096, 3.315], [-1.074, -2.304, 2.532], [0.609, -2.565, 2.019]]}

C=C[C@H](OC/C=C/[C@@H]1CO1)c1ccc(F)cc1

Relaxed:
{"atoms": ["C", "C", "C", "O", "C", "C", "C", "C", "C", "O", "C", "C", "C", "C", "F", "C", "C", "H", "H", "H", "H", "H", "H", "H", "H", "H", "H", "H", "H", "H", "H", "H"],
 "positions": [[3.114, -1.071, -0.618], [2.346, -0.567, -1.579], [1.139, 0.293, -1.345], [0.968, 0.462, 0.046], [0.007, 1.445, 0.361], [-0.156, 1.552, 1.839], [0.495, 0.804, 2.725], [0.287, 0.923, 4.185], [-0.951, 0.462, 4.824], [-0.699, 1.854, 4.624], [-0.087, -0.323, -1.991], [-0.673, 0.245, -3.115], [-1.789, -0.337, -3.712], [-2.306, -1.487, -3.15], [-3.387, -2.055, -3.71], [-1.752, -2.077, -2.026], [-0.635, -1.488, -1.452], [3.963, -1.695, -0.86], [2.909, -0.866, 0.422], [2.557, -0.779, -2.621], [1.311, 1.274, -1.813], [-0.959, 1.199, -0.097], [0.318, 2.415, -0.051], [-0.863, 2.295, 2.19], [1.215, 0.067, 2.393], [1.185, 0.92, 4.793], [-0.938, 0.139, 5.857], [-1.728, 0.047, 4.194], [-0.26, 1.155, -3.533], [-2.258, 0.092, -4.585], [-2.193, -2.976, -1.621], [-0.179, -1.928, -0.574]]}

3.031 eV higher:
{"atoms": ["C", "C", "C", "O", "C", "C", "C", "C", "C", "O", "C", "C", "C", "C", "F", "C", "C", "H", "H", "H", "H", "H", "H", "H", "H", "H", "H", "H", "H", "H", "H", "H"],
 "positions": [[3.183, -1.077, -0.677], [2.339, -0.611, -1.585], [1.087, 0.265, -1.364], [0.98, 0.401, 0.038], [0.048, 1.46, 0.348], [-0.161, 1.493, 1.868], [0.482, 0.797, 2.806], [0.245, 0.883, 4.149], [-0.838, 0.432, 4.811], [-0.69, 1.864, 4.613], [-0.072, -0.356, -1.969], [-0.728, 0.226, -3.142], [-1.876, -0.362, -3.754], [-2.31, -1.504, -3.13], [-3.401, -2.055, -3.716], [-1.796, -2.037, -2.046], [-0.667, -1.522, -1.507], [3.87, -1.629, -0.81], [2.827, -0.9, 0.397], [2.487, -0.779, -2.604], [1.219, 1.217, -1.793], [-0.948, 1.101, -0.066], [0.336, 2.401, -0.051], [-0.826, 2.226, 2.234], [1.294, 0.051, 2.374], [1.201, 0.902, 4.852], [-0.972, 0.134, 5.805], [-1.62, 0.126, 4.126], [-0.262, 1.139, -3.479], [-2.29, 0.121, -4.556], [-2.193, -2.959, -1.638], [-0.22, -1.94, -0.645]]}

CC#CC/N=C(/CC(F)F)OC

1.192 eV higher:
{"atoms": ["C", "C", "C", "C", "N", "C", "C", "C", "F", "F", "O", "C", "H", "H", "H", "H", "H", "H", "H", "H", "H", "H", "H"],
 "positions": [[1.206, 3.759, -0.974], [0.778, 2.724, 0.068], [0.511, 1.93, 0.917], [0.249, 0.868, 1.957], [0.532, -0.386, 1.541], [-0.279, -0.965, 0.785], [0.148, -2.281, 0.246], [0.989, -2.145, -0.996], [0.303, -1.483, -2.008], [1.449, -3.361, -1.404], [-1.363, -0.451, 0.346], [-2.336, -1.063, -0.404], [0.468, 4.64, -0.936], [2.12, 4.126, -0.833], [1.116, 3.275, -1.944], [0.825, 1.176, 2.867], [-0.784, 0.969, 2.2], [0.642, -2.837, 1.04], [-0.698, -2.941, -0.097], [1.883, -1.536, -0.764], [-3.128, -0.402, -0.557], [-1.934, -1.368, -1.345], [-2.854, -1.959, 0.163]]}

Relaxed:
{"atoms": ["C", "C", "C", "C", "N", "C", "C", "C", "F", "F", "O", "C", "H", "H", "H", "H", "H", "H", "H", "H", "H", "H", "H"],
 "positions": [[1.161, 3.735, -0.937], [0.836, 2.751, 0.091], [0.564, 1.943, 0.944], [0.258, 0.943, 1.97], [0.59, -0.409, 1.518], [-0.246, -0.984, 0.756], [0.119, -2.339, 0.207], [1.012, -2.188, -1.0], [0.331, -1.59, -2.019], [1.386, -3.414, -1.447], [-1.397, -0.378, 0.388], [-2.371, -1.088, -0.372], [0.465, 4.571, -0.902], [2.167, 4.125, -0.795], [1.105, 3.289, -1.928], [0.86, 1.145, 2.854], [-0.794, 1.021, 2.248], [0.69, -2.857, 0.973], [-0.738, -2.948, -0.07], [1.902, -1.598, -0.798], [-3.172, -0.377, -0.543], [-1.967, -1.417, -1.325], [-2.761, -1.936, 0.189]]}

N#Cc1ccc(CSC(=O)CF)cc1

0.566 eV higher:
{"atoms": ["N", "C", "C", "C", "C", "C", "C", "S", "C", "O", "C", "F", "C", "C", "H", "H", "H", "H", "H", "H", "H", "H"],
 "positions": [[-3.998, -3.023, 2.017], [-3.142, -2.522, 1.42], [-2.082, -1.901, 0.679], [-2.36, -1.271, -0.536], [-1.331, -0.675, -1.246], [-0.022, -0.696, -0.761], [1.199, -0.081, -1.495], [1.056, 1.769, -1.399], [1.915, 1.913, 0.133], [2.371, 0.986, 0.758], [2.06, 3.33, 0.645], [1.508, 4.241, -0.224], [0.245, -1.327, 0.454], [-0.779, -1.929, 1.174], [-3.372, -1.256, -0.913], [-1.545, -0.185, -2.187], [2.059, -0.379, -1.2], [0.984, -0.236, -2.603], [1.555, 3.403, 1.607], [3.12, 3.546, 0.767], [1.253, -1.333, 0.838], [-0.574, -2.418, 2.114]]}

Relaxed:
{"atoms": ["N", "C", "C", "C", "C", "C", "C", "S", "C", "O", "C", "F", "C", "C", "H", "H", "H", "H", "H", "H", "H", "H"],
 "positions": [[-3.998, -3.023, 2.017], [-3.142, -2.522, 1.42], [-2.082, -1.901, 0.679], [-2.36, -1.271, -0.536], [-1.331, -0.675, -1.246], [-0.022, -0.696, -0.761], [1.082, -0.041, -1.536], [1.056, 1.769, -1.399], [1.915, 1.913, 0.133], [2.371, 0.986, 0.758], [2.06, 3.33, 0.645], [1.508, 4.241, -0.224], [0.245, -1.327, 0.454], [-0.779, -1.929, 1.174], [-3.372, -1.256, -0.913], [-1.545, -0.185, -2.187], [2.059, -0.379, -1.2], [0.984, -0.236, -2.603], [1.555, 3.403, 1.607], [3.12, 3.546, 0.767], [1.253, -1.333, 0.838], [-0.574, -2.418, 2.114]]}